Computed forces (±0.009 eV/Å), one bond to hydrogen stretched or pressed. Atoms in the order of the SMILES, hydrogens last

molecule              bond    relaxed length (Å)  length (Å)  force on H, away from its neighbour (eV/Å)  energy above the relaxed shape (eV)
CS/C=C/C=C\C=C\B(O)O  C1–H13  1.09                0.95        6.44                                        0.37